## Geometry (calculated, gas phase, Å, at the energy minimum)

### N#C[C@@H](O)[C@H](O)Cc1ccc(F)cc1, C10H10FNO2

Rotational constants (GHz): 1.377, 0.340, 0.326

24
C10H10FNO2
H 1.418 2.588 2.233
F -2.016 -2.218 -3.527
O 0.872 1.807 2.359
H -0.494 -3.295 -1.745
H 0.142 -2.203 0.403
C -0.982 -0.418 0.023
H -2.196 1.218 -0.657
C -0.569 0.262 1.299
C 0.569 1.251 1.088
C -2.168 -0.367 -2.093
H 0.260 2.028 0.384
H -1.403 0.816 1.728
C -0.509 -1.691 -0.293
H 2.299 -0.029 2.297
C 1.827 0.565 0.538
H -2.814 0.125 -2.805
C -0.853 -2.309 -1.491
H -0.250 -0.475 2.036
C 2.850 1.608 0.302
C -1.813 0.232 -0.890
N 3.603 2.477 0.175
O 2.299 -0.423 1.416
H 1.604 0.079 -0.411
C -1.677 -1.630 -2.369

### N#C[C@@H](O)[C@@H](O)Cc1ccc(N)cc1, C10H12N2O2

Rotational constants (GHz): 1.329, 0.379, 0.352

26
C10H12N2O2
O -0.841 1.902 2.932
C -1.195 -0.537 -2.292
H 1.277 -1.688 0.428
C -0.361 0.383 -1.674
C -1.149 -1.887 -1.935
H 1.868 1.687 -0.697
N 1.623 -0.429 3.331
H -1.881 -0.212 -3.064
C -0.244 -2.285 -0.951
C 0.542 -0.007 -0.685
H -0.240 2.633 3.122
H -0.412 1.423 -1.973
H -2.791 -2.451 -2.986
C 0.811 0.195 2.792
H 2.204 2.368 1.991
C 0.586 -1.356 -0.337
H 2.203 0.502 0.560
C 1.401 1.009 0.018
H -0.186 -3.329 -0.668
N -1.941 -2.824 -2.599
H -0.150 2.440 0.469
O 1.420 2.818 1.660
H -0.882 0.401 1.577
H -2.114 -3.666 -2.076
C 0.606 1.861 1.000
C -0.152 1.049 2.058

### N#CC[C@@H](O)[C@H](O)[C@@H]1CO1, C6H9NO3

Rotational constants (GHz): 2.577, 0.810, 0.734

19
C6H9NO3
O 1.163 -1.131 -0.222
H 0.679 1.610 2.536
O 0.986 1.586 0.035
C 0.011 0.783 0.676
H -1.053 -1.093 -3.416
O -0.146 0.477 -2.313
H -0.701 -1.251 0.556
N -1.287 -0.655 3.532
C -0.837 -0.351 -1.360
H 1.438 0.071 2.117
C 0.499 0.624 2.112
H 0.543 -1.517 -2.592
C -0.353 -0.915 -2.612
C -0.113 -0.559 -0.051
C -0.483 -0.085 2.927
H 1.760 -0.405 -0.436
H -1.893 -0.118 -1.269
H 0.751 1.647 -0.899
H -0.964 1.281 0.681

### N#CC[C@@H](O)[C@H](O)[C@H]1CO1, C6H9NO3

Rotational constants (GHz): 2.453, 0.810, 0.713

19
C6H9NO3
N -1.375 -2.714 2.323
H 0.257 0.271 1.715
C -0.416 -2.317 1.815
H -1.519 1.752 0.390
H -1.405 -0.674 0.036
O -1.427 1.654 -1.727
C 0.556 -0.269 0.816
H 1.617 -1.832 1.837
C -0.929 1.342 -0.422
H -0.499 -0.239 -2.170
H 1.882 0.019 -0.532
C -0.197 2.258 -1.286
O 1.775 0.288 0.387
C 0.764 -1.749 1.167
H -0.262 3.322 -1.102
H 0.982 -2.312 0.260
C -0.518 -0.100 -0.252
H 0.686 1.910 -1.802
O 0.028 -0.611 -1.453

### N#CC[C@@H](O)[C@@H](O)C=O, C5H7NO3

Rotational constants (GHz): 3.937, 0.854, 0.753

16
C5H7NO3
O 0.431 -1.526 -2.756
H 1.953 -1.186 -1.473
H -0.702 -0.112 1.985
C 0.186 0.378 0.084
O 1.519 0.383 0.548
C -0.810 0.649 1.212
N -0.245 2.996 2.217
C -0.055 -1.013 -0.498
H -1.827 0.613 0.825
C 0.876 -1.261 -1.663
H 0.038 1.121 -0.706
H 0.191 -1.744 0.283
H 1.728 1.257 0.889
O -1.386 -1.140 -0.902
C -0.541 1.960 1.796
H -1.356 -1.375 -1.841

### N#CC[C@@H](O)[C@H](O)CBr, C5H8BrNO2

Rotational constants (GHz): 2.004, 0.506, 0.443

17
C5H8BrNO2
C -0.695 -2.447 0.353
H -0.282 -0.081 1.394
H 1.909 1.007 1.249
C -0.049 0.496 0.495
H -0.277 -2.183 -1.678
H -0.180 0.833 -1.916
H 1.331 2.063 -0.070
H -1.459 1.829 0.597
N -0.734 -3.094 1.310
O 0.586 0.254 -1.821
C 0.406 -0.449 -0.614
Br 0.418 2.785 2.123
H 1.374 -0.874 -0.350
H -1.581 -1.172 -1.046
C -0.599 -1.589 -0.825
O -1.212 1.126 -0.012
C 1.045 1.494 0.808